## Geometry and vibrations of C#Cc1ccc(NC(C)=O)nc1, C9H8N2O, calculated (isolated molecules, Å, at the energy minimum)

Harmonic vibrations (cm^-1): 20, 50, 69, 112, 130, 189, 257, 314, 352, 413, 465, 486, 520, 545, 583, 614, 620, 652, 662, 670, 767, 773, 871, 874, 958, 987, 1004, 1022, 1042, 1059, 1149, 1228, 1238, 1270, 1312, 1331, 1406, 1412, 1476, 1494, 1502, 1555, 1618, 1646, 1764, 2168, 3058, 3135, 3164, 3187, 3205, 3258, 3463, 3624
Zero-point energy: 399.2 kJ/mol
Entropy at 298.15 K (vibrations below 60 cm^-1 counted as 60): 439.3 J/(mol K)
Rotational constants (GHz): 3.710, 0.433, 0.389

20
C#Cc1ccc(NC(C)=O)nc1 C9H8N2O
C -3.330 -1.304 -3.634
C -2.561 -0.993 -2.757
C -1.653 -0.627 -1.718
C -0.276 -0.536 -1.938
C 0.569 -0.182 -0.902
C -0.011 0.075 0.343
N 0.714 0.439 1.478
C 2.067 0.627 1.611
C 2.496 1.065 2.990
O 2.859 0.480 0.702
N -1.322 -0.005 0.578
C -2.116 -0.347 -0.431
H -4.006 -1.579 -4.404
H 0.124 -0.746 -2.919
H 1.634 -0.102 -1.029
H 0.129 0.581 2.285
H 1.773 0.806 3.760
H 3.454 0.607 3.214
H 2.629 2.146 2.985
H -3.174 -0.404 -0.214